Enthalpies of homolysis, calculated (isolated molecules, 298.15 K, some bonds left out, ±2 kJ/mol)

CC(=O)Oc1coc(N(C)C)n1:

bond: radicals formed; enthalpy of homolysis (kJ/mol)
C-O: C[C]=O + CN(C)c1nc([O])co1; 274
C-N: C[N]c1nc(OC(C)=O)co1 + [CH3]; 290
C-H: [CH2]N(C)c1nc(OC(C)=O)co1 + [H]; 387
C-C: [CH3] + CN(C)c1nc(O[C]=O)co1; 399
C-H: [CH2]C(=O)Oc1coc(N(C)C)n1 + [H]; 410
C-O: CC([O])=O + CN(C)c1n[c]co1; 445
C-N: CC(=O)Oc1co[c]n1 + C[N]C; 456
C-H: CC(=O)Oc1[c]oc(N(C)C)n1 + [H]; 504

N#CCC1CCC(C(F)F)C1=O:

C-C: [CH2]C#N + O=C1[CH]CCC1C(F)F; 311
C-C: N#CCC1CC[CH]C1=O + F[CH]F; 358
C-H: N#CC[C]1CCC(C(F)F)C1=O + [H]; 372
C-H: N#CCC1CC[C](C(F)F)C1=O + [H]; 385
C-H: N#C[CH]C1CCC(C(F)F)C1=O + [H]; 391
C-H: N#CCC1[CH]CC(C(F)F)C1=O + [H]; 417
C-H: N#CCC1C[CH]C(C(F)F)C1=O + [H]; 417
C-H: N#CCC1CCC([C](F)F)C1=O + [H]; 430
C-F: N#CCC1CCC([CH]F)C1=O + [F]; 506
C-C: [C]#N + [CH2]C1CCC(C(F)F)C1=O; 506

CN(C)[SiH2]C[Si](C)(C)C:

C-N: [CH3] + C[N][SiH2]C[Si](C)(C)C; 356
C-Si: CN(C)[SiH2] + [CH2][Si](C)(C)C; 371
Si-H: CN(C)[SiH]C[Si](C)(C)C + [H]; 378
C-H: [CH2]N(C)[SiH2]C[Si](C)(C)C + [H]; 382
C-Si: CN(C)[SiH2]C[Si](C)C + [CH3]; 386
N-Si: C[N]C + C[Si](C)(C)C[SiH2]; 391
C-Si: [CH2][SiH2]N(C)C + C[Si](C)C; 392
C-H: CN(C)[SiH2][CH][Si](C)(C)C + [H]; 414
C-H: [CH2][Si](C)(C)C[SiH2]N(C)C + [H]; 424

CN=C(Cl)Cc1ccc([N+](=O)[O-])cc1:

C-N: CN=C(Cl)Cc1cc[c]cc1 + O=[N+][O-]; 309
C-C: CN=[C]Cl + [CH2]c1ccc([N+](=O)[O-])cc1; 336
C-N: [CH3] + [N]=C(Cl)Cc1ccc([N+](=O)[O-])cc1; 338
C-H: CN=C(Cl)[CH]c1ccc([N+](=O)[O-])cc1 + [H]; 351
C-Cl: CN=[C]Cc1ccc([N+](=O)[O-])cc1 + [Cl]; 365
C-H: [CH2]N=C(Cl)Cc1ccc([N+](=O)[O-])cc1 + [H]; 372
C-C: [CH2]C(Cl)=NC + O=[N+]([O-])c1cc[c]cc1; 397
C-H: CN=C(Cl)Cc1[c]cc([N+](=O)[O-])cc1 + [H]; 476
C-H: CN=C(Cl)Cc1c[c]c([N+](=O)[O-])cc1 + [H]; 483

BrC12CCC1CCCN2:

C-Br: [Br] + C1CN[C]2CCC2C1; 314
C-H: BrC12CCC1CC[CH]N2 + [H]; 394
C-H: BrC12CCC1[CH]CCN2 + [H]; 407
N-H: BrC12CCC1CCC[N]2 + [H]; 413
C-H: BrC12CCC1C[CH]CN2 + [H]; 418
C-H: BrC12[CH]CC1CCCN2 + [H]; 427
C-H: BrC12C[CH]C1CCCN2 + [H]; 429

COc1nc(C)no1:

C-O: [CH3] + Cc1noc([O])n1; 280
C-H: [CH2]c1noc(OC)n1 + [H]; 393
C-H: [CH2]Oc1nc(C)no1 + [H]; 421
C-C: COc1n[c]no1 + [CH3]; 473
C-O: C[O] + Cc1n[c]on1; 476

COCCNC(=O)CB(O)O:

C-C: [CH2]OC + [CH2]NC(=O)CB(O)O; 343
C-O: [CH3] + [O]CCNC(=O)CB(O)O; 353
C-O: C[O] + [CH2]CNC(=O)CB(O)O; 367
C-C: COCCN[C]=O + [CH2]B(O)O; 378
C-H: COCCNC(=O)[CH]B(O)O + [H]; 392
C-H: COC[CH]NC(=O)CB(O)O + [H]; 392
C-H: [CH2]OCCNC(=O)CB(O)O + [H]; 405
C-H: CO[CH]CNC(=O)CB(O)O + [H]; 405
C-N: [CH2]COC + [NH]C(=O)CB(O)O; 419
C-N: COCC[NH] + O=[C]CB(O)O; 423
C-B: [CH2]C(=O)NCCOC + O[B]O; 448
N-H: COCC[N]C(=O)CB(O)O + [H]; 462
O-H: COCCNC(=O)CB([O])O + [H]; 498
B-O: COCCNC(=O)C[B]O + [OH]; 641

C=COC(C=C)S(C)(=O)=O:

C-O: C=C[O] + C=C[CH]S(C)(=O)=O; 211
C-S: C=C[CH]OC=C + C[S](=O)=O; 221
C-S: C=COC(C=C)[S](=O)=O + [CH3]; 294
C-H: C=CO[C](C=C)S(C)(=O)=O + [H]; 356
C-C: C=CO[CH]S(C)(=O)=O + [CH]=C; 417
C-H: [CH2]S(=O)(=O)C(C=C)OC=C + [H]; 440
C-H: C=[C]OC(C=C)S(C)(=O)=O + [H]; 464
C-H: C=[C]C(OC=C)S(C)(=O)=O + [H]; 468
C-H: [CH]=CC(OC=C)S(C)(=O)=O + [H]; 471
C-H: [CH]=COC(C=C)S(C)(=O)=O + [H]; 478